**Reaction thermochemistry, computed (isolated molecules, 298.15 K, ±0.8 kcal/mol)**

reaction	type	reaction enthalpy (kcal/mol)
CN(C)N1CCC(C(=O)O)CC1=O = CN(C)N1CCCCC1=O + carbon dioxide, O=C=O	loss of carbon dioxide	-6.1
CN(C)N1CCC(C(C)(C)C)CC1=O + methane, C = isobutane, CC(C)C + CC1CCN(N(C)C)C(=O)C1	exchange of groups with methane	2.6